Geometry and vibrations, computed (gas phase, Å, at the energy minimum):

CC(=O)[C@H]1C=CCC[C@@H]1C1CC1, C11H16O

Vibrational wavenumbers, cm⁻¹: 50, 72, 81, 133, 141, 156, 193, 261, 293, 333, 364, 428, 433, 520, 554, 565, 624, 707, 758, 780, 816, 835, 842, 884, 912, 940, 953, 967, 985, 993, 999, 1041, 1046, 1061, 1075, 1083, 1128, 1144, 1162, 1170, 1200, 1204, 1226, 1240, 1269, 1276, 1308, 1346, 1347, 1375, 1386, 1392, 1428, 1441, 1473, 1476, 1483, 1486, 1500, 1518, 1698, 1768, 2991, 3017, 3044, 3045, 3057, 3065, 3093, 3116, 3138, 3142, 3150, 3153, 3161, 3172, 3224, 3237
Zero-point energy: 154.6 kcal/mol
Entropy at 298.15 K (vibrations below 60 cm^-1 counted as 60): 449.1 J/(mol K)
Rotational constants (GHz): 1.288, 0.743, 0.606

28
C11H16O
H 1.174 3.274 -1.217
H -0.537 -3.364 -2.678
C -0.315 -0.435 -0.803
H -1.177 -0.698 2.967
H -0.293 0.185 -1.709
H -1.389 -1.812 -2.920
H -0.902 0.949 2.466
C 0.019 -1.846 -1.287
H 2.156 1.762 -1.476
O 1.046 -2.405 -0.974
H 1.704 -0.227 -0.147
H -0.241 2.074 0.439
H 0.531 -1.566 1.512
C -1.716 -0.381 -0.244
H 2.786 1.742 0.942
C -1.977 -0.218 1.055
H -3.010 -0.163 1.377
H -2.538 -0.469 -0.943
C -0.915 -0.084 2.104
C 1.554 2.354 -0.801
C 1.935 2.343 0.657
H -1.833 -2.856 -1.578
H 1.813 3.257 1.219
C 0.719 0.105 0.186
H 1.236 -0.143 2.265
C -0.994 -2.512 -2.184
C 0.460 -0.479 1.576
C 0.708 1.614 0.195

CC(=O)[C@H]1C=CCC[C@H]1C=O, C9H12O2

Vibrational wavenumbers, cm⁻¹: 32, 105, 118, 140, 147, 170, 220, 248, 318, 380, 409, 426, 511, 575, 609, 672, 696, 753, 789, 853, 892, 931, 948, 983, 992, 998, 1043, 1074, 1084, 1090, 1142, 1174, 1194, 1234, 1265, 1277, 1305, 1353, 1365, 1378, 1389, 1401, 1413, 1428, 1472, 1483, 1486, 1505, 1697, 1771, 1781, 2924, 2980, 3015, 3042, 3048, 3050, 3071, 3115, 3117, 3155, 3164, 3176
Zero-point energy: 120.9 kcal/mol
Entropy at 298.15 K (vibrations below 60 cm^-1 counted as 60): 426.4 J/(mol K)
Rotational constants (GHz): 1.506, 1.079, 0.776

23
C9H12O2
C -1.879 -2.251 0.497
H 0.879 1.004 1.491
C 1.267 1.231 0.500
H -2.300 -2.573 1.444
H 1.027 2.797 -0.970
H -1.454 -3.110 -0.025
H 3.063 -0.806 0.443
H 0.357 3.186 0.595
H 2.316 1.515 0.609
C -0.776 -1.257 0.730
H -2.656 -1.830 -0.141
H 1.508 0.252 -1.375
C -1.219 0.650 -0.773
O -0.309 -1.055 1.828
O 1.804 -2.303 -0.018
H -1.601 2.698 -0.833
H -2.218 0.409 -1.117
C 1.153 -0.019 -0.370
C -0.875 1.928 -0.602
C -0.285 -0.505 -0.510
C 2.075 -1.129 0.066
C 0.476 2.374 -0.124
H -0.352 -1.204 -1.346

CC(=O)[C@H]1C=CCC[C@@H]1CC#N, C10H13NO

Vibrational wavenumbers, cm⁻¹: 46, 65, 87, 105, 112, 180, 196, 242, 275, 366, 373, 387, 415, 421, 505, 586, 607, 637, 684, 747, 822, 846, 885, 910, 928, 965, 977, 989, 1005, 1050, 1057, 1076, 1122, 1126, 1181, 1200, 1229, 1258, 1263, 1281, 1305, 1327, 1357, 1380, 1395, 1398, 1411, 1430, 1474, 1483, 1485, 1486, 1502, 1700, 1771, 2292, 2992, 3022, 3030, 3044, 3058, 3067, 3071, 3083, 3115, 3117, 3157, 3166, 3178
Zero-point energy: 132.2 kcal/mol
Entropy at 298.15 K (vibrations below 60 cm^-1 counted as 60): 453.3 J/(mol K)
Rotational constants (GHz): 0.965, 0.954, 0.606

25
C10H13NO
C 0.387 -2.215 1.270
C -1.294 1.421 -0.248
H -0.926 2.914 1.269
H -2.234 3.307 0.117
H -0.986 -1.161 -0.786
C -0.141 0.526 0.196
H 1.133 -2.541 -0.729
H -0.530 3.388 -0.372
H -0.330 -1.290 3.158
H -0.298 0.316 -2.582
C 0.443 -0.331 -2.113
H 0.771 1.135 0.135
C 1.736 0.355 -2.125
C -1.258 2.847 0.234
C 0.003 -0.706 -0.693
C 0.955 -1.707 -0.049
H 1.919 -1.223 0.127
H -0.700 0.911 2.318
C -0.349 0.141 1.643
O -2.177 1.013 -0.970
C -0.132 -1.088 2.112
H 0.528 -1.230 -2.725
H 1.150 -2.763 1.825
H -0.422 -2.927 1.081
N 2.752 0.906 -2.094

CC(=O)[C@H]1C=CCC[C@H]1N(C)C, C10H17NO

Vibrational wavenumbers, cm⁻¹: 66, 75, 111, 132, 159, 200, 217, 245, 259, 297, 318, 362, 383, 403, 446, 450, 513, 543, 578, 655, 694, 738, 782, 860, 896, 926, 972, 992, 996, 1006, 1049, 1061, 1070, 1076, 1103, 1114, 1137, 1172, 1182, 1212, 1241, 1267, 1279, 1300, 1304, 1334, 1347, 1371, 1381, 1385, 1408, 1428, 1445, 1476, 1479, 1486, 1487, 1499, 1506, 1512, 1516, 1528, 1705, 1756, 2880, 2936, 2942, 3019, 3050, 3063, 3063, 3075, 3094, 3098, 3117, 3130, 3141, 3150, 3153, 3160, 3174
Zero-point energy: 161.7 kcal/mol
Entropy at 298.15 K (vibrations below 60 cm^-1 counted as 60): 454.2 J/(mol K)
Rotational constants (GHz): 1.081, 0.942, 0.638

29
C10H17NO
C 2.116 -0.919 -0.020
H -2.961 -0.526 0.922
C -0.372 -0.492 0.230
C -2.627 0.391 0.410
H 0.305 2.303 -0.709
H -2.790 -0.191 -2.060
C -1.940 -0.675 -1.584
H 0.327 1.253 1.285
C 0.022 0.232 1.514
H 0.766 -1.402 2.712
C 1.005 0.556 -1.680
H -0.662 -1.520 0.521
H -3.455 0.763 -0.189
C 1.152 -0.497 2.233
H -2.395 1.143 1.159
H 3.224 -1.131 1.738
H -2.255 -1.676 -1.250
H 1.971 1.890 -0.293
O 0.990 0.374 -2.879
H -0.831 0.294 2.186
H 1.597 2.584 -1.896
N -1.491 0.150 -0.467
C 1.248 1.927 -1.106
H 2.955 -1.197 -0.647
H 0.634 -1.475 -1.405
C 0.823 -0.635 -0.734
H 1.538 0.128 3.039
H -1.159 -0.783 -2.331
C 2.265 -0.872 1.304

CC(=O)[C@H]1C=CCC[C@@H]1OC(F)(F)F, C9H11F3O2

Vibrational wavenumbers, cm⁻¹: 34, 51, 61, 68, 121, 124, 172, 195, 230, 287, 313, 372, 424, 449, 471, 512, 552, 557, 609, 632, 647, 686, 711, 765, 839, 865, 889, 916, 944, 976, 994, 1018, 1029, 1043, 1082, 1092, 1140, 1164, 1184, 1202, 1217, 1267, 1271, 1292, 1328, 1347, 1362, 1388, 1391, 1396, 1418, 1435, 1475, 1481, 1486, 1495, 1703, 1768, 3032, 3040, 3047, 3061, 3081, 3114, 3119, 3122, 3160, 3164, 3181
Zero-point energy: 121.6 kcal/mol
Entropy at 298.15 K (vibrations below 60 cm^-1 counted as 60): 484.1 J/(mol K)
Rotational constants (GHz): 0.997, 0.498, 0.419

25
C9H11F3O2
C 0.870 -0.204 -0.369
H 1.416 0.233 1.620
H -2.856 -1.886 0.520
F 1.362 0.371 -3.783
C -0.672 1.950 0.655
F 0.595 -1.408 -2.834
C 1.380 -0.331 -2.664
C -0.784 -1.527 0.985
H 1.397 -1.154 -0.402
C 0.820 2.078 0.668
H 2.569 0.823 0.427
C 1.508 0.718 0.648
O 0.975 0.449 -1.664
H -1.253 2.831 0.900
C -0.605 -0.441 -0.073
H -2.568 -1.067 2.048
H -1.080 -0.828 -0.980
C -2.199 -1.852 1.388
H -2.216 -2.800 1.916
C -1.314 0.827 0.328
H -2.397 0.810 0.326
H 1.130 2.667 -0.198
O 0.166 -2.094 1.478
F 2.622 -0.801 -2.487
H 1.135 2.638 1.549

CC(=O)[C@H]1C=CCC[C@@H]1c1ccc(N)cc1, C14H17NO

Vibrational wavenumbers, cm⁻¹: 35, 46, 53, 66, 117, 140, 165, 211, 227, 235, 254, 272, 333, 381, 389, 404, 416, 463, 515, 536, 552, 599, 617, 640, 651, 674, 722, 744, 804, 831, 842, 846, 878, 892, 930, 948, 960, 972, 985, 995, 1012, 1033, 1041, 1062, 1090, 1102, 1113, 1145, 1182, 1196, 1201, 1217, 1234, 1249, 1290, 1304, 1310, 1341, 1349, 1354, 1361, 1378, 1394, 1401, 1426, 1470, 1473, 1482, 1483, 1497, 1559, 1632, 1658, 1675, 1702, 1771, 3008, 3018, 3025, 3033, 3038, 3063, 3084, 3103, 3153, 3160, 3165, 3167, 3174, 3181, 3184, 3565, 3666
Zero-point energy: 176.3 kcal/mol
Entropy at 298.15 K (vibrations below 60 cm^-1 counted as 60): 512.9 J/(mol K)
Rotational constants (GHz): 0.964, 0.348, 0.292

33
C14H17NO
C 0.448 -1.795 0.609
C -1.260 1.528 -3.159
H -2.686 -0.514 -0.788
H -3.297 1.128 -2.676
H -0.324 -0.845 -1.652
C 0.304 1.146 -1.247
H 0.765 -2.340 -0.272
H -2.384 -0.275 -3.170
O 2.182 0.006 -2.171
H -2.283 1.170 -0.494
H 0.957 -3.036 4.331
C 0.398 -1.595 3.016
H 2.676 2.229 -0.098
C 2.630 1.139 -0.123
C -0.327 -0.410 2.873
H 1.352 -3.199 1.956
C -2.046 0.305 -1.119
H -0.629 0.141 3.755
C 1.764 0.700 -1.270
H -1.462 1.990 -4.118
H 0.175 -1.749 5.027
H 3.629 0.726 -0.225
C -0.580 -0.074 -0.919
N 0.784 -2.045 4.283
C -0.656 0.067 1.612
C -2.323 0.644 -2.579
C -0.277 -0.615 0.455
H 0.185 1.882 -0.445
C 0.784 -2.282 1.866
H -1.217 0.990 1.536
H 0.633 2.409 -3.044
H 2.178 0.813 0.816
C -0.090 1.760 -2.564